**Effects of one substituent, calculated (isolated molecules, 298.15 K, ±2 kJ/mol)**

**Deprotonation enthalpy**

substituent: molecule; product; deprotonation enthalpy (kJ/mol)
- methylsulfonyl: C#CCOC(=O)CS(C)(=O)=O; C#CCOC(=O)[CH-]S(C)(=O)=O; 1413
- carbamoyl: C#CCOC(=O)CC(N)=O; C#CCOC(=O)[CH-]C(N)=O; 1426
- trifluoromethyl: C#CCOC(=O)CC(F)(F)F; C#CCOC(=O)[CH-]C(F)(F)F; 1453
- methylsulfonyloxy: C#CCOC(=O)COS(C)(=O)=O; C#CCOC(=O)[CH-]OS(C)(=O)=O; 1460
- vinyl: C#CCOC(=O)CC=C; C#CCOC(=O)[CH-]C=C; 1470
- 4-aminophenyl: C#CCOC(=O)Cc1ccc(N)cc1; C#CCOC(=O)[CH-]c1ccc(N)cc1; 1478
- mercapto: C#CCOC(=O)CS; C#CCOC(=O)[CH-]S; 1484
- nitrosooxy: C#CCOC(=O)CON=O; C#CCOC(=O)[CH-]ON=O; 1488
- oxiranyl: C#CCOC(=O)CC1CO1; C#CCOC(=O)[CH-]C1CO1; 1489
- bromo: C#CCOC(=O)CBr; C#CCOC(=O)[CH-]Br; 1490
- 2-hydroxyethyl: C#CCOC(=O)CCCO; C#CCOC(=O)[CH-]CCO; 1496
- acetoxy: C#CCOC(=O)COC(C)=O; C#CCOC(=O)[CH-]OC(C)=O; 1505
- hydroxymethyl: C#CCOC(=O)CCO; C#CCOC(=O)[CH-]CO; 1507
- benzyl: C#CCOC(=O)CCc1ccccc1; C#CCOC(=O)[CH-]Cc1ccccc1; 1515
- tert-butyl: C#CCOC(=O)CC(C)(C)C; C#CCOC(=O)[CH-]C(C)(C)C; 1527
- cyclopropyl: C#CCOC(=O)CC1CC1; C#CCOC(=O)[CH-]C1CC1; 1528
- hydroxy: C#CCOC(=O)CO; C#CCOC(=O)[CH-]O; 1531
- methoxy: C#CCOC(=O)COC; C#CCOC(=O)[CH-]OC; 1532
- ethyl: C#CCOC(=O)CCC; C#CCOC(=O)[CH-]CC; 1536
- amino: C#CCOC(=O)CN; C#CCOC(=O)[CH-]N; 1537

**Hydrogenation of the C=N bond with [H][H]**

substituent: molecule; product; reaction enthalpy (kJ/mol)
- cyano: N#CCOC(=N)CC(=O)O; N#CCOC(N)CC(=O)O; -71
- 2-oxopropyl: CC(=O)CCOC(=N)CC(=O)O; CC(=O)CCOC(N)CC(=O)O; -63
- isopropyl: CC(C)COC(=N)CC(=O)O; CC(C)COC(N)CC(=O)O; -62
- 4-(trifluoromethyl)phenyl: N=C(CC(=O)O)OCc1ccc(C(F)(F)F)cc1; NC(CC(=O)O)OCc1ccc(C(F)(F)F)cc1; -60
- H: COC(=N)CC(=O)O; COC(N)CC(=O)O; -60
- cyclopropyl: N=C(CC(=O)O)OCC1CC1; NC(CC(=O)O)OCC1CC1; -58
- amino: N=C(CC(=O)O)OCN; NCOC(N)CC(=O)O; -57
- silyl: N=C(CC(=O)O)OC[SiH3]; NC(CC(=O)O)OC[SiH3]; -57

**Proton affinity**

substituent: molecule; product; proton affinity (kJ/mol)
- trifluoromethyl: O=CN(CCC(=O)O)CC(F)(F)F; O=C(O)CCN(C=[OH+])CC(F)(F)F; 893
- H: CN(C=O)CCC(=O)O; CN(C=[OH+])CCC(=O)O; 901
- silyl: O=CN(C[SiH3])CCC(=O)O; O=C(O)CCN(C=[OH+])C[SiH3]; 911
- methylsulfinyl: CS(=O)CN(C=O)CCC(=O)O; CS(=O)CN(C=[OH+])CCC(=O)O; 921
- 4-chlorophenyl: O=CN(CCC(=O)O)Cc1ccc(Cl)cc1; O=C(O)CCN(C=[OH+])Cc1ccc(Cl)cc1; 922
- carbamoyl: NC(=O)CN(C=O)CCC(=O)O; NC(=O)CN(C=[OH+])CCC(=O)O; 927
- 2-hydroxyethyl: O=CN(CCCO)CCC(=O)O; O=C(O)CCN(C=[OH+])CCCO; 938